# Reaction enthalpies from bond strengths, computed (gas phase, 298.15 K, bond dissociation enthalpies in kJ/mol, ±2 kJ/mol)

CN(C)c1nnns1 + hydrogen peroxide, OO → methanol, CO + CN(O)c1nnns1; broken C-N in CN(C)c1nnns1 329.4, O-O in hydrogen peroxide, OO 209.5; formed C-O in methanol, CO 384.1, N-O in CN(O)c1nnns1 234.0; ΔH 538.9 - 618.1 = -79.2 kJ/mol